Computed conformers (gas phase, atoms numbered as in the SMILES, hydrogens last, ±0.1 kcal/mol)

O=C/N=C/C=C/C1CCC1

| conformer | shape | energy above the lowest (kcal/mol) |
| --- | --- | --- |
| 1 | O1-C2-N3-C4 -45°; N3-C4-C5-C6 179°; C5-C6-C7-C8 -131° | 0.00 |
| 2 | O1-C2-N3-C4 -45°; N3-C4-C5-C6 178°; C5-C6-C7-C8 -133° | 0.87 |
| 3 | O1-C2-N3-C4 44°; N3-C4-C5-C6 -178°; C5-C6-C7-C8 -3° | 1.32 |
| 4 | O1-C2-N3-C4 -180°; N3-C4-C5-C6 -180°; C5-C6-C7-C8 53° | 2.82 |
| 5 | O1-C2-N3-C4 180°; N3-C4-C5-C6 0°; C5-C6-C7-C8 54° | 5.26 |

O=C/N=C/C=C\C1CCC1

| conformer | shape | energy above the lowest (kcal/mol) |
| --- | --- | --- |
| 1 | O1-C2-N3-C4 -43°; N3-C4-C5-C6 180°; C5-C6-C7-C8 -130° | 0.00 |
| 2 | O1-C2-N3-C4 -43°; N3-C4-C5-C6 -180°; C5-C6-C7-C8 -133° | 1.00 |
| 3 | O1-C2-N3-C4 -43°; N3-C4-C5-C6 -179°; C5-C6-C7-C8 54° | 2.93 |

O=C/N=C\C=C/C1CCC1

| conformer | shape | energy above the lowest (kcal/mol) |
| --- | --- | --- |
| 1 | O1-C2-N3-C4 -73°; N3-C4-C5-C6 -176°; C5-C6-C7-C8 130° | 0.00 |
| 2 | O1-C2-N3-C4 72°; N3-C4-C5-C6 178°; C5-C6-C7-C8 132° | 0.97 |
| 3 | O1-C2-N3-C4 74°; N3-C4-C5-C6 177°; C5-C6-C7-C8 149° | 1.17 |

COC(=O)[C@@H]1[C@H](NN)CCCN1C(=O)c1cnnnc1

| conformer | shape | energy above the lowest (kcal/mol) |
| --- | --- | --- |
| 1 | C1-O2-C3-O4 9°; O2-C3-C5-C6 -180°; C5-C6-N7-N8 167°; C6-N7-N8-H27 157°; C11-N12-C13-O14 -154° | 0.00 |
| 2 | C1-O2-C3-O4 -3°; O2-C3-C5-C6 -100°; C5-C6-N7-N8 71°; C6-N7-N8-H27 -146°; C11-N12-C13-O14 174° | 0.92 |
| 3 | C1-O2-C3-O4 -2°; O2-C3-C5-C6 162°; C5-C6-N7-N8 170°; C6-N7-N8-H27 95°; C11-N12-C13-O14 173°; hydrogen bond N7-H···O4 2.16 Å | 1.06 |
| 4 | C1-O2-C3-O4 3°; O2-C3-C5-C6 63°; C5-C6-N7-N8 70°; C6-N7-N8-H27 -146°; C11-N12-C13-O14 1° | 1.35 |
| 5 | C1-O2-C3-O4 -2°; O2-C3-C5-C6 163°; C5-C6-N7-N8 168°; C6-N7-N8-H27 -82°; C11-N12-C13-O14 -165°; hydrogen bond N7-H···O4 2.20 Å | 2.03 |